## Conformers (calculated, gas phase, atoms numbered as in the SMILES, hydrogens last, ±0.004 eV)

### C[S@@](=O)[C@H](O)C(=O)Cc1ccco1

conformer  shape                                                                                                                        relative energy (eV)
1          C1-S2-C4-O5 65°; S2-C4-O5-H18 -112°; S2-C4-C6-O7 108°; C4-C6-C8-C9 -49°; C6-C8-C9-C10 106°; hydrogen bond O5-H···O7 1.99 Å   0.000
2          C1-S2-C4-O5 70°; S2-C4-O5-H18 -112°; S2-C4-C6-O7 107°; C4-C6-C8-C9 173°; C6-C8-C9-C10 -105°; hydrogen bond O5-H···O7 1.98 Å  0.060
3          C1-S2-C4-O5 -147°; S2-C4-O5-H18 34°; S2-C4-C6-O7 -84°; C4-C6-C8-C9 -66°; C6-C8-C9-C10 106°; hydrogen bond O5-H···O3 1.99 Å   0.073
4          C1-S2-C4-O5 -48°; S2-C4-O5-H18 -102°; S2-C4-C6-O7 116°; C4-C6-C8-C9 -41°; C6-C8-C9-C10 114°; hydrogen bond O5-H···O7 2.01 Å  0.083

### C[S@@](=O)CC(=O)[C@H](O)C(=O)O

conformer  shape                                                                                                                                                          relative energy (eV)
1          C1-S2-C4-C5 -167°; S2-C4-C5-O6 -91°; C4-C5-C7-O8 -174°; C5-C7-O8-H18 0°; C5-C7-C9-O10 -61°; hydrogen bond O8-H···O6 1.97 Å; hydrogen bond O11-H···O8 1.89 Å    0.000
2          C1-S2-C4-C5 -65°; S2-C4-C5-O6 96°; C4-C5-C7-O8 -109°; C5-C7-O8-H18 -108°; C5-C7-C9-O10 113°; hydrogen bond O8-H···O10 2.00 Å; hydrogen bond O11-H···O3 1.70 Å  0.005
3          C1-S2-C4-C5 -55°; S2-C4-C5-O6 95°; C4-C5-C7-O8 81°; C5-C7-O8-H18 -45°; C5-C7-C9-O10 -37°; hydrogen bond O8-H···O3 1.68 Å; hydrogen bond O11-H···O8 1.99 Å      0.010
4          C1-S2-C4-C5 -82°; S2-C4-C5-O6 80°; C4-C5-C7-O8 168°; C5-C7-O8-H18 7°; C5-C7-C9-O10 -67°; hydrogen bond O8-H···O6 1.97 Å; hydrogen bond O11-H···O8 1.95 Å       0.062
5          C1-S2-C4-C5 -52°; S2-C4-C5-O6 112°; C4-C5-C7-O8 82°; C5-C7-O8-H18 -74°; C5-C7-C9-O10 -30°; hydrogen bond O8-H···O3 1.77 Å                                      0.088

### C[S@@](=O)CC(=O)[C@@H](O)C(N)=O

conformer  shape                                                                                                                                                         relative energy (eV)
1          C1-S2-C4-C5 -64°; S2-C4-C5-O6 93°; C4-C5-C7-O8 173°; C5-C7-O8-H18 1°; C5-C7-C9-N10 -119°; hydrogen bond O8-H···O6 1.97 Å                                      0.000
2          C1-S2-C4-C5 -55°; S2-C4-C5-O6 115°; C4-C5-C7-O8 -20°; C5-C7-O8-H18 69°; C5-C7-C9-N10 -163°; hydrogen bond O8-H···O3 1.79 Å                                    0.047
3          C1-S2-C4-C5 -160°; S2-C4-C5-O6 111°; C4-C5-C7-O8 -18°; C5-C7-O8-H18 127°; C5-C7-C9-N10 54°; hydrogen bond O8-H···O11 1.92 Å; hydrogen bond N10-H···O6 2.24 Å  0.119